# Calculated vibrations (gas phase, harmonic)

## O=C(Nc1ccns1)N[C@@H]1CCC[C@@H]2CCC[C@@H]21, C13H19N3OS

Frequencies (harmonic, cm-1): 22, 33, 54, 73, 100, 105, 122, 175, 205, 219, 242, 291, 294, 321, 327, 351, 381, 412, 448, 472, 533, 536, 589, 609, 630, 654, 664, 722, 764, 767, 781, 783, 801, 812, 837, 853, 887, 908, 912, 916, 924, 939, 981, 1021, 1031, 1051, 1060, 1065, 1075, 1084, 1115, 1130, 1159, 1167, 1205, 1221, 1226, 1242, 1263, 1271, 1281, 1291, 1292, 1304, 1324, 1331, 1332, 1344, 1348, 1359, 1374, 1383, 1396, 1408, 1410, 1481, 1491, 1492, 1495, 1495, 1500, 1509, 1524, 1552, 1596, 1756, 3011, 3018, 3025, 3037, 3040, 3046, 3052, 3066, 3068, 3073, 3082, 3085, 3087, 3094, 3116, 3196, 3224, 3608, 3640
Zero-point energy: 198.0 kcal/mol
Entropy at 298.15 K (vibrations below 60 cm^-1 counted as 60): 542.2 J/(mol K)
Rotational constants (GHz): 0.974, 0.165, 0.158

## O=C(Nc1ccns1)N[C@@H]1CCC[C@@H]2CCC[C@H]21, C13H19N3OS

Frequencies (harmonic, cm-1): 23, 32, 51, 64, 76, 102, 114, 163, 201, 219, 245, 274, 289, 294, 324, 352, 396, 436, 447, 452, 504, 526, 533, 570, 609, 631, 654, 723, 763, 766, 767, 781, 784, 835, 853, 871, 877, 892, 915, 920, 934, 962, 991, 1022, 1035, 1054, 1065, 1072, 1099, 1106, 1131, 1147, 1155, 1173, 1201, 1219, 1222, 1243, 1269, 1271, 1277, 1283, 1297, 1305, 1322, 1328, 1329, 1341, 1347, 1358, 1375, 1380, 1386, 1407, 1417, 1481, 1489, 1492, 1494, 1497, 1501, 1504, 1521, 1560, 1597, 1755, 2958, 2984, 3003, 3015, 3028, 3036, 3056, 3068, 3073, 3074, 3082, 3087, 3090, 3100, 3118, 3196, 3224, 3615, 3640
Zero-point energy: 197.5 kcal/mol
Entropy at 298.15 K (vibrations below 60 cm^-1 counted as 60): 549.1 J/(mol K)
Rotational constants (GHz): 0.948, 0.168, 0.154